# Tautomeric equilibria, calculated (gas phase, 298.15 K, from a machine-learned potential, ±0.4 kcal/mol)

tautomer A	tautomer B	ΔH (A to B) (kcal/mol)	ΔG (A to B) (kcal/mol)
O=c1cc(O)cco1	O=c1ccoc(O)c1	8.1	8.0
O=C1C=COC(=O)C1	O=c1ccoc(O)c1	6.5	7.0